Geometry and vibrations (computed, gas phase, Å, at the energy minimum)

Cc1ccc([C@H](O)CN(C)C)cc1, C11H17NO:

30
Cc1ccc([C@H](O)CN(C)C)cc1
C 4.68 1.58 -0.27
C 3.21 1.29 -0.11
C 2.35 1.40 -1.20
C 0.98 1.17 -1.04
C 0.46 0.82 0.20
C -1.01 0.51 0.33
O -1.45 0.71 1.66
C -1.27 -0.94 -0.06
N -2.65 -1.32 0.26
C -3.59 -0.75 -0.70
C -2.79 -2.76 0.31
C 1.32 0.72 1.29
C 2.68 0.95 1.13
H 5.27 0.99 0.43
H 4.90 2.63 -0.08
H 5.02 1.35 -1.28
H 2.74 1.66 -2.17
H 0.32 1.27 -1.90
H -1.56 1.18 -0.35
H -2.20 0.11 1.76
H -1.03 -1.10 -1.12
H -0.61 -1.57 0.53
H -3.53 0.33 -0.69
H -4.60 -1.04 -0.42
H -3.39 -1.10 -1.72
H -2.11 -3.17 1.05
H -2.58 -3.24 -0.66
H -3.81 -3.01 0.60
H 0.91 0.46 2.25
H 3.34 0.87 1.98

Frequencies (harmonic, cm-1): 13, 34, 54, 61, 97, 159, 202, 219, 253, 262, 313, 342, 368, 405, 410, 413, 447, 529, 556, 580, 585, 650, 728, 773, 826, 840, 857, 899, 922, 964, 990, 1008, 1039, 1057, 1065, 1068, 1075, 1117, 1126, 1137, 1184, 1196, 1210, 1236, 1246, 1286, 1307, 1310, 1329, 1341, 1364, 1392, 1417, 1440, 1444, 1454, 1469, 1491, 1495, 1497, 1502, 1506, 1511, 1520, 1557, 1626, 1668, 2955, 2956, 2961, 2991, 3038, 3077, 3082, 3088, 3104, 3126, 3129, 3133, 3159, 3170, 3178, 3209, 3700
Zero-point energy: 7.160 eV
Entropy at 298.15 K (vibrations below 60 cm^-1 counted as 60): 488.3 J/(mol K)
Rotational constants (GHz): 2.078, 0.345, 0.334

CC#C/C=C(/O)CC1CC1, C9H12O:

22
CC#C/C=C(/O)CC1CC1
C -2.71 -0.42 -2.56
C -1.67 0.39 -1.93
C -0.81 1.06 -1.40
C 0.21 1.85 -0.81
C 0.67 1.63 0.44
O 1.67 2.38 0.99
C 0.21 0.56 1.36
C 1.24 -0.53 1.51
C 1.33 -1.58 0.44
C 0.77 -1.93 1.79
H -2.73 -1.42 -2.11
H -2.52 -0.53 -3.62
H -3.69 0.03 -2.43
H 0.64 2.65 -1.40
H 1.97 3.03 0.35
H -0.01 1.01 2.34
H -0.72 0.14 0.97
H 2.17 -0.23 1.97
H 2.30 -1.96 0.18
H 0.63 -1.49 -0.39
H 1.37 -2.55 2.44
H -0.30 -2.09 1.87

Frequencies (harmonic, cm-1): 28, 33, 60, 100, 107, 161, 257, 259, 320, 356, 395, 429, 442, 475, 518, 614, 779, 807, 812, 822, 846, 890, 913, 974, 1007, 1051, 1055, 1056, 1077, 1126, 1144, 1193, 1203, 1221, 1227, 1252, 1302, 1323, 1417, 1420, 1448, 1474, 1482, 1491, 1494, 1519, 1701, 2296, 3044, 3045, 3106, 3115, 3118, 3140, 3145, 3146, 3176, 3226, 3240, 3819
Zero-point energy: 5.064 eV
Entropy at 298.15 K (vibrations below 60 cm^-1 counted as 60): 444.1 J/(mol K)
Rotational constants (GHz): 1.539, 0.886, 0.612

FCOCC1CC1, C5H9FO:

16
FCOCC1CC1
F 1.05 1.81 -2.34
C 1.86 1.37 -1.30
O 1.12 0.99 -0.22
C 0.36 -0.21 -0.45
C -0.23 -0.65 0.85
C -1.48 0.02 1.33
C -1.54 -1.39 0.81
H 2.49 2.20 -1.00
H 2.45 0.54 -1.71
H 1.03 -0.97 -0.86
H -0.43 -0.01 -1.18
H 0.48 -0.96 1.60
H -1.58 0.17 2.40
H -1.89 0.81 0.72
H -1.69 -2.19 1.52
H -2.00 -1.54 -0.15

Frequencies (harmonic, cm-1): 47, 89, 134, 219, 318, 400, 429, 603, 780, 824, 854, 929, 940, 1001, 1024, 1041, 1056, 1080, 1136, 1186, 1202, 1208, 1219, 1230, 1295, 1313, 1382, 1443, 1461, 1477, 1517, 1523, 1535, 3005, 3030, 3064, 3144, 3148, 3153, 3176, 3235, 3248
Zero-point energy: 3.726 eV
Entropy at 298.15 K (vibrations below 60 cm^-1 counted as 60): 359.5 J/(mol K)
Rotational constants (GHz): 7.470, 1.187, 1.167

CC(=O)C/C=C\C(=O)CS, C7H10O2S:

20
CC(=O)C/C=C\C(=O)CS
C -3.42 0.55 -1.29
C -2.56 0.62 -0.06
O -3.01 0.97 1.01
C -1.11 0.22 -0.24
C -0.31 0.31 1.02
C 0.96 -0.07 1.17
C 1.78 -0.68 0.10
O 1.40 -0.81 -1.05
C 3.17 -1.13 0.49
S 4.25 0.32 0.71
H -3.47 -0.49 -1.64
H -2.97 1.13 -2.09
H -4.42 0.91 -1.08
H -0.68 0.84 -1.02
H -1.07 -0.79 -0.67
H -0.84 0.72 1.87
H 1.44 0.05 2.13
H 3.57 -1.79 -0.27
H 3.17 -1.63 1.45
H 4.12 0.77 -0.54

Frequencies (harmonic, cm-1): 12, 23, 54, 77, 101, 118, 161, 222, 245, 312, 355, 410, 449, 464, 585, 620, 676, 729, 791, 811, 842, 853, 905, 961, 1004, 1015, 1063, 1078, 1134, 1188, 1222, 1237, 1243, 1264, 1346, 1399, 1414, 1454, 1465, 1475, 1486, 1669, 1736, 1779, 2703, 3042, 3047, 3070, 3078, 3116, 3155, 3167, 3172, 3190
Zero-point energy: 4.227 eV
Entropy at 298.15 K (vibrations below 60 cm^-1 counted as 60): 461.3 J/(mol K)
Rotational constants (GHz): 3.251, 0.402, 0.378